# Computed isomers of C15H25N3O2S (isolated molecules, 298.15 K, from a machine-learned potential, ±0.3 kcal/mol)

isomer: enthalpy above the lowest of these (kcal/mol)
C#C[C@@]1(OC[C@H]2CCS[C@@]2(NC(C)=O)N(C)C)CCNC1: 0.0
C#C[C@@]1(OC[C@@H]2CCS[C@@]2(NC(C)=O)N(C)C)CCNC1: 0.5
C#C[C@@]1(OC[C@H]2CCS[C@]2(NC(C)=O)N(C)C)CCNC1: 1.5
C#C[C@@]1(OC[C@@H]2CCS[C@]2(NC(C)=O)N(C)C)CCNC1: 2.9